Calculated positions (Å), molecules relaxed and distorted. Atoms in the order of the SMILES, hydrogens last

CO[C@H](C=O)CC#N:

Relaxed:
atom  x (Å)   y (Å)   z (Å)
C1    -0.259  -0.850  -1.755
O2    -0.970  -0.102  -0.779
C3    -0.384  -0.093  0.493
C4    -1.500  0.274   1.459
O5    -1.309  0.772   2.537
C6    0.778   0.891   0.651
C7    2.026   0.407   0.070
N8    3.009   0.004   -0.387
H9    0.667   -0.359  -2.049
H10   -0.027  -1.849  -1.379
H11   -0.914  -0.931  -2.616
H12   -0.045  -1.102  0.766
H13   -2.510  0.029   1.090
H14   0.930   1.069   1.715
H15   0.505   1.839   0.186

177.0 kJ/mol higher:
atom  x (Å)   y (Å)   z (Å)
C1    -0.259  -0.850  -1.755
O2    -0.970  -0.102  -0.779
C3    -0.384  -0.093  0.493
C4    -1.500  0.274   1.459
O5    -1.309  0.772   2.537
C6    0.696   0.869   0.335
C7    2.026   0.407   0.070
N8    3.009   0.004   -0.387
H9    0.667   -0.359  -2.049
H10   -0.027  -1.849  -1.379
H11   -0.914  -0.931  -2.616
H12   -0.045  -1.102  0.766
H13   -2.510  0.029   1.090
H14   0.930   1.069   1.715
H15   0.505   1.839   0.186

CC(C)(C)c1nccc([C@H]2CO2)n1:

Relaxed:
atom  x (Å)   y (Å)   z (Å)
C1    0.811   -0.264  -2.941
C2    -0.179  -0.437  -1.797
C3    -0.413  -1.927  -1.540
C4    -1.510  0.228   -2.162
C5    0.330   0.211   -0.523
N6    1.455   0.926   -0.570
C7    1.849   1.500   0.572
C8    1.150   1.369   1.756
C9    -0.006  0.596   1.700
C10   -0.837  0.344   2.903
C11   -0.228  -0.210  4.117
O12   -0.575  1.170   4.035
N13   -0.423  0.027   0.573
H14   1.777   -0.704  -2.698
H15   0.976   0.787   -3.169
H16   0.418   -0.757  -3.832
H17   0.522   -2.431  -1.291
H18   -0.820  -2.393  -2.438
H19   -1.114  -2.074  -0.721
H20   -2.235  0.107   -1.358
H21   -1.372  1.294   -2.347
H22   -1.913  -0.226  -3.069
H23   2.756   2.088   0.521
H24   1.461   1.845   2.673
H25   -1.881  0.143   2.702
H26   0.835   -0.415  4.115
H27   -0.836  -0.798  4.792

1143.4 kJ/mol higher:
atom  x (Å)   y (Å)   z (Å)
C1    0.831   -0.204  -2.898
C2    -0.130  -0.392  -2.104
C3    -0.369  -1.906  -1.379
C4    -1.333  0.304   -2.317
C5    0.230   0.301   -0.470
N6    1.431   1.096   -0.675
C7    1.806   1.469   0.571
C8    1.297   1.627   1.689
C9    -0.004  0.702   1.750
C10   -0.766  0.281   2.878
C11   -0.126  -0.225  3.998
O12   -0.613  1.219   4.042
N13   -0.596  -0.047  0.614
H14   1.767   -0.697  -2.736
H15   1.095   0.661   -3.232
H16   0.439   -0.751  -3.827
H17   0.571   -2.598  -1.227
H18   -0.887  -2.350  -2.346
H19   -1.029  -2.065  -0.612
H20   -2.165  -0.115  -1.427
H21   -1.454  1.192   -2.245
H22   -1.996  -0.184  -3.026
H23   2.667   2.155   0.388
H24   1.557   2.109   2.646
H25   -1.851  0.140   2.750
H26   0.699   -0.432  4.131
H27   -0.804  -0.977  4.881

[N-]=[N+]=Cc1ccco1:

447.9 kJ/mol higher:
atom  x (Å)   y (Å)   z (Å)
N1    -3.044  0.059   2.083
N2    -2.325  -0.708  1.417
C3    -1.152  -1.119  0.772
C4    -0.022  -0.475  0.176
C5    1.195   -0.606  -0.836
C6    1.688   0.856   -1.011
C7    0.707   1.567   -0.399
O8    -0.177  0.907   0.409
H9    -1.165  -2.451  0.514
H10   1.300   -1.641  -0.928
H11   2.423   0.660   -1.830
H12   0.679   2.668   -0.243

Relaxed:
atom  x (Å)   y (Å)   z (Å)
N1    -2.910  -0.272  2.017
N2    -2.067  -0.723  1.400
C3    -1.095  -1.219  0.691
C4    -0.138  -0.339  0.075
C5    0.948   -0.574  -0.711
C6    1.502   0.714   -1.009
C7    0.716   1.622   -0.386
O8    -0.297  0.994   0.286
H9    -1.062  -2.288  0.594
H10   1.306   -1.534  -1.034
H11   2.369   0.928   -1.607
H12   0.729   2.693   -0.315

OC[C@H](O)/C=C\S:

17.9 kJ/mol higher:
atom  x (Å)   y (Å)   z (Å)
O1    0.958   1.283   -2.265
C2    1.085   0.336   -1.228
C3    0.031   0.546   -0.158
O4    0.232   1.885   0.302
C5    0.171   -0.428  0.965
C6    -0.687  -1.415  1.242
S7    -2.101  -1.779  0.263
H8    0.911   2.143   -1.839
H9    0.965   -0.650  -1.670
H10   2.074   0.392   -0.761
H11   -0.957  0.460   -0.622
H12   -0.481  2.107   0.903
H13   1.042   -0.307  1.597
H14   -0.509  -2.079  2.075
H15   -2.684  -2.437  1.121

Relaxed:
atom  x (Å)   y (Å)   z (Å)
O1    0.958   1.283   -2.265
C2    1.085   0.336   -1.228
C3    0.031   0.546   -0.158
O4    0.232   1.885   0.302
C5    0.171   -0.428  0.965
C6    -0.687  -1.415  1.242
S7    -2.101  -1.779  0.263
H8    0.911   2.143   -1.839
H9    0.965   -0.650  -1.670
H10   2.074   0.392   -0.761
H11   -0.957  0.460   -0.622
H12   -0.481  2.107   0.903
H13   1.042   -0.307  1.597
H14   -0.509  -2.079  2.075
H15   -2.734  -2.495  1.196

O=C1C[C@H](Br)CN1[N+](=O)[O-]:

Relaxed:
atom  x (Å)   y (Å)   z (Å)
O1    -0.920  -2.152  0.800
C2    -0.616  -1.043  0.475
C3    -1.353  0.250   0.778
C4    -0.717  1.288   -0.131
Br5   -1.619  1.305   -1.858
C6    0.718   0.802   -0.300
N7    0.538   -0.642  -0.236
N8    1.645   -1.462  -0.446
O9    1.465   -2.654  -0.434
O10   2.692   -0.866  -0.640
H11   -1.150  0.493   1.824
H12   -2.423  0.127   0.650
H13   -0.772  2.304   0.240
H14   1.345   1.153   0.522
H15   1.166   1.095   -1.243

439.6 kJ/mol higher:
atom  x (Å)   y (Å)   z (Å)
O1    -0.920  -2.152  0.800
C2    -0.616  -1.043  0.475
C3    -1.353  0.250   0.778
C4    -0.717  1.288   -0.131
Br5   -1.619  1.305   -1.858
C6    0.718   0.802   -0.300
N7    0.538   -0.642  -0.236
N8    1.699   -1.104  -0.450
O9    1.465   -2.654  -0.434
O10   2.692   -0.866  -0.640
H11   -1.150  0.493   1.824
H12   -2.423  0.127   0.650
H13   -0.772  2.304   0.240
H14   1.345   1.153   0.522
H15   1.166   1.095   -1.243

C=CC/C=C/[C@H]1C[C@@H]1C:

Relaxed:
atom  x (Å)   y (Å)   z (Å)
C1    1.822   1.519   2.907
C2    2.740   1.188   2.001
C3    2.455   0.555   0.666
C4    1.004   0.513   0.303
C5    0.312   -0.612  0.117
C6    -1.112  -0.697  -0.275
C7    -1.826  0.459   -0.917
C8    -1.496  -0.758  -1.733
C9    -2.595  -1.679  -2.182
H10   0.769   1.343   2.734
H11   2.107   1.968   3.847
H12   3.786   1.374   2.219
H13   2.867   -0.457  0.654
H14   3.008   1.112   -0.098
H15   0.503   1.469   0.200
H16   0.824   -1.562  0.251
H17   -1.720  -1.324  0.367
H18   -2.862  0.615   -0.653
H19   -1.265  1.363   -1.102
H20   -0.669  -0.639  -2.421
H21   -3.055  -1.326  -3.105
H22   -3.376  -1.737  -1.423
H23   -2.221  -2.689  -2.356

574.4 kJ/mol higher:
atom  x (Å)   y (Å)   z (Å)
C1    1.810   1.513   3.010
C2    2.820   1.209   2.060
C3    2.342   0.600   0.782
C4    1.120   0.486   0.309
C5    0.338   -0.517  0.201
C6    -1.116  -0.749  -0.251
C7    -1.755  0.424   -0.991
C8    -1.468  -0.611  -1.702
C9    -2.520  -1.648  -2.286
H10   0.769   1.326   2.723
H11   2.194   1.932   3.869
H12   3.836   1.334   2.130
H13   2.757   -0.484  0.567
H14   3.035   1.072   -0.061
H15   0.530   1.559   0.201
H16   0.755   -1.571  0.263
H17   -1.653  -1.279  0.306
H18   -2.899  0.704   -0.682
H19   -1.259  1.376   -1.204
H20   -0.750  -0.777  -2.490
H21   -2.962  -1.412  -3.044
H22   -3.371  -1.741  -1.423
H23   -2.316  -2.572  -2.410

COc1cccc(N(C)C)c1:

988.3 kJ/mol higher:
atom  x (Å)   y (Å)   z (Å)
C1    -3.527  1.664   -0.202
O2    -2.563  1.079   0.628
C3    -1.396  0.864   -0.052
C4    -1.040  1.369   -1.467
C5    0.191   0.869   -1.787
C6    0.888   0.314   -1.086
C7    0.926   0.017   0.315
N8    1.831   -0.925  0.768
C9    1.322   -1.692  1.725
C10   2.859   -1.492  -0.147
C11   -0.341  0.159   0.570
H12   -3.308  2.654   -0.254
H13   -3.832  1.275   -0.854
H14   -4.270  1.783   0.682
H15   -1.834  1.911   -1.802
H16   0.362   1.429   -2.798
H17   1.843   0.120   -1.672
H18   0.524   -2.639  1.436
H19   2.125   -2.184  2.398
H20   0.869   -1.210  2.608
H21   2.526   -2.222  -0.686
H22   3.372   -1.930  0.595
H23   3.505   -0.677  -0.531
H24   -0.710  -0.460  1.527

Relaxed:
atom  x (Å)   y (Å)   z (Å)
C1    -3.568  1.760   -0.011
O2    -2.586  0.963   0.620
C3    -1.409  0.797   -0.047
C4    -1.137  1.341   -1.296
C5    0.111   1.084   -1.859
C6    1.065   0.319   -1.213
C7    0.792   -0.223  0.059
N8    1.750   -0.959  0.746
C9    1.294   -1.785  1.843
C10   2.859   -1.493  -0.017
C11   -0.466  0.017   0.619
H12   -3.199  2.770   -0.194
H13   -3.892  1.317   -0.954
H14   -4.406  1.802   0.676
H15   -1.860  1.938   -1.829
H16   0.342   1.492   -2.834
H17   2.014   0.147   -1.695
H18   0.541   -2.520  1.533
H19   2.146   -2.316  2.259
H20   0.866   -1.173  2.635
H21   2.537   -2.167  -0.819
H22   3.512   -2.041  0.658
H23   3.444   -0.689  -0.457
H24   -0.748  -0.380  1.581

O=C/C=C\[C@H]1C[C@@H]1c1ccccc1:

Relaxed:
atom  x (Å)   y (Å)   z (Å)
O1    3.053   -0.543  -1.094
C2    3.650   0.505   -0.941
C3    3.148   1.685   -0.224
C4    2.031   1.730   0.525
C5    1.112   0.628   0.806
C6    0.190   0.733   2.000
C7    -0.372  0.884   0.623
C8    -1.226  -0.180  0.022
C9    -0.745  -1.016  -0.985
C10   -1.567  -1.988  -1.547
C11   -2.879  -2.132  -1.110
C12   -3.367  -1.301  -0.106
C13   -2.545  -0.332  0.455
H14   4.656   0.626   -1.376
H15   3.749   2.580   -0.324
H16   1.771   2.684   0.974
H17   1.449   -0.359  0.534
H18   -0.021  -0.185  2.527
H19   0.270   1.616   2.618
H20   -0.630  1.896   0.335
H21   0.278   -0.910  -1.325
H22   -1.181  -2.631  -2.324
H23   -3.517  -2.888  -1.546
H24   -4.385  -1.409  0.239
H25   -2.922  0.308   1.242

32.1 kJ/mol higher:
atom  x (Å)   y (Å)   z (Å)
O1    3.053   -0.543  -1.094
C2    3.650   0.505   -0.941
C3    3.148   1.685   -0.224
C4    2.031   1.730   0.525
C5    1.112   0.628   0.806
C6    0.211   0.825   1.948
C7    -0.372  0.884   0.623
C8    -1.226  -0.180  0.022
C9    -0.745  -1.016  -0.985
C10   -1.567  -1.988  -1.547
C11   -2.879  -2.132  -1.110
C12   -3.367  -1.301  -0.106
C13   -2.545  -0.332  0.455
H14   4.656   0.626   -1.376
H15   3.749   2.580   -0.324
H16   1.771   2.684   0.974
H17   1.449   -0.359  0.534
H18   -0.021  -0.185  2.527
H19   0.270   1.616   2.618
H20   -0.630  1.896   0.335
H21   0.278   -0.910  -1.325
H22   -1.181  -2.631  -2.324
H23   -3.517  -2.888  -1.546
H24   -4.385  -1.409  0.239
H25   -2.922  0.308   1.242